**Vibrations, calculated (gas phase, harmonic)**

**N[C@H](Br)C(=O)NCc1ccccc1, C9H11BrN2O**

Vibrational wavenumbers, cm⁻¹: 10, 28, 39, 71, 125, 195, 204, 240, 289, 302, 360, 409, 429, 452, 490, 526, 543, 609, 628, 689, 712, 745, 764, 771, 828, 862, 876, 933, 991, 1009, 1018, 1024, 1050, 1072, 1103, 1108, 1174, 1200, 1201, 1235, 1250, 1274, 1306, 1336, 1363, 1389, 1446, 1487, 1491, 1534, 1567, 1632, 1635, 1655, 1762, 3071, 3130, 3150, 3169, 3179, 3188, 3198, 3208, 3536, 3612, 3656
Zero-point energy: 120.9 kcal/mol
Entropy at 298.15 K (vibrations below 60 cm^-1 counted as 60): 475.6 J/(mol K)
Rotational constants (GHz): 1.015, 0.344, 0.289

**N[C@H](C(=O)NCB(O)O)[C@H]1CO1, C5H11BN2O4**

Vibrational wavenumbers, cm⁻¹: 33, 48, 78, 102, 147, 158, 167, 218, 249, 269, 309, 350, 394, 443, 471, 501, 548, 600, 648, 681, 768, 795, 817, 848, 854, 871, 930, 950, 986, 1028, 1046, 1082, 1118, 1149, 1155, 1172, 1187, 1230, 1268, 1280, 1288, 1308, 1341, 1408, 1414, 1442, 1459, 1465, 1537, 1589, 1681, 1700, 3041, 3057, 3117, 3125, 3161, 3217, 3502, 3581, 3590, 3601, 3846
Zero-point energy: 116.4 kcal/mol
Entropy at 298.15 K (vibrations below 60 cm^-1 counted as 60): 465.7 J/(mol K)
Rotational constants (GHz): 1.505, 0.606, 0.527

**N[C@H](C(=O)NCB(O)O)c1cccs1, C7H11BN2O3S**

Vibrational wavenumbers, cm⁻¹: 29, 32, 41, 70, 97, 161, 187, 194, 216, 266, 278, 330, 368, 389, 441, 497, 511, 562, 584, 623, 629, 651, 669, 712, 721, 757, 771, 804, 846, 854, 873, 876, 919, 920, 954, 1039, 1059, 1083, 1091, 1103, 1149, 1168, 1227, 1267, 1278, 1297, 1308, 1338, 1353, 1404, 1427, 1460, 1470, 1481, 1578, 1583, 1656, 1718, 3016, 3039, 3119, 3215, 3228, 3254, 3505, 3539, 3588, 3594, 3849
Zero-point energy: 122.0 kcal/mol
Entropy at 298.15 K (vibrations below 60 cm^-1 counted as 60): 496.0 J/(mol K)
Rotational constants (GHz): 1.371, 0.293, 0.287

**N[C@H](C(=O)NCBr)C1CCC1, C7H13BrN2O**

Vibrational wavenumbers, cm⁻¹: 23, 46, 70, 77, 133, 147, 226, 243, 286, 308, 345, 384, 403, 529, 597, 629, 670, 689, 735, 786, 813, 831, 905, 913, 940, 968, 978, 1000, 1058, 1084, 1096, 1135, 1158, 1206, 1212, 1244, 1258, 1260, 1265, 1274, 1284, 1292, 1307, 1330, 1357, 1403, 1476, 1483, 1491, 1517, 1538, 1660, 1763, 3022, 3046, 3051, 3072, 3076, 3110, 3129, 3135, 3144, 3217, 3506, 3586, 3590
Zero-point energy: 128.0 kcal/mol
Entropy at 298.15 K (vibrations below 60 cm^-1 counted as 60): 463.6 J/(mol K)
Rotational constants (GHz): 1.257, 0.391, 0.347

**N[C@H](C(=O)NCBr)c1ccc(F)cc1, C9H10BrFN2O**

Vibrational wavenumbers, cm⁻¹: 27, 30, 37, 60, 88, 157, 212, 231, 280, 294, 343, 372, 392, 421, 426, 465, 524, 578, 603, 639, 663, 668, 709, 737, 813, 824, 835, 858, 870, 940, 966, 984, 1001, 1035, 1097, 1117, 1137, 1170, 1178, 1224, 1252, 1266, 1268, 1306, 1322, 1328, 1350, 1380, 1450, 1476, 1542, 1552, 1644, 1655, 1661, 1767, 3041, 3134, 3193, 3198, 3216, 3217, 3218, 3501, 3586, 3589
Zero-point energy: 116.0 kcal/mol
Entropy at 298.15 K (vibrations below 60 cm^-1 counted as 60): 492.6 J/(mol K)
Rotational constants (GHz): 1.476, 0.176, 0.175

**N[C@H](C(=O)NCC(F)(F)F)C1CC1, C7H11F3N2O**

Vibrational wavenumbers, cm⁻¹: 30, 41, 52, 60, 81, 152, 214, 240, 265, 278, 293, 333, 371, 415, 453, 536, 551, 555, 636, 674, 676, 748, 780, 833, 849, 858, 878, 921, 962, 968, 1016, 1053, 1079, 1095, 1115, 1140, 1164, 1199, 1201, 1208, 1224, 1241, 1284, 1310, 1325, 1338, 1353, 1431, 1435, 1476, 1476, 1520, 1561, 1656, 1758, 3025, 3080, 3142, 3147, 3156, 3162, 3232, 3250, 3504, 3592, 3594
Zero-point energy: 119.0 kcal/mol
Entropy at 298.15 K (vibrations below 60 cm^-1 counted as 60): 482.1 J/(mol K)
Rotational constants (GHz): 2.002, 0.350, 0.328